Calculated effects of one substituent (isolated molecules, 298.15 K, from a machine-learned potential, ±0.02 eV)

Bond dissociation enthalpy

substituent: molecule | product | bond dissociation enthalpy (eV)
- carbamoyl: NC(=O)CNS(=O)(=O)c1cccc(O)c1 | [NH]CC(N)=O + O=[S](=O)c1cccc(O)c1 | 3.150
- mercapto: O=S(=O)(NCS)c1cccc(O)c1 | O=[S](=O)c1cccc(O)c1 + [NH]CS | 3.151
- amino: NCNS(=O)(=O)c1cccc(O)c1 | [NH]CN + O=[S](=O)c1cccc(O)c1 | 3.176
- trifluoromethyl: O=S(=O)(NCC(F)(F)F)c1cccc(O)c1 | O=[S](=O)c1cccc(O)c1 + [NH]CC(F)(F)F | 3.191
- nitro: O=[N+]([O-])CNS(=O)(=O)c1cccc(O)c1 | [NH]C[N+](=O)[O-] + O=[S](=O)c1cccc(O)c1 | 3.197
- chloro: O=S(=O)(NCCl)c1cccc(O)c1 | O=[S](=O)c1cccc(O)c1 + [NH]CCl | 3.201
- cyano: N#CCNS(=O)(=O)c1cccc(O)c1 | N#CC[NH] + O=[S](=O)c1cccc(O)c1 | 3.203
- fluoro: O=S(=O)(NCF)c1cccc(O)c1 | O=[S](=O)c1cccc(O)c1 + [NH]CF | 3.206
- formyl: O=CCNS(=O)(=O)c1cccc(O)c1 | [NH]CC=O + O=[S](=O)c1cccc(O)c1 | 3.207
- methylsulfonyl: CS(=O)(=O)CNS(=O)(=O)c1cccc(O)c1 | CS(=O)(=O)C[NH] + O=[S](=O)c1cccc(O)c1 | 3.211
- methylthio: CSCNS(=O)(=O)c1cccc(O)c1 | CSC[NH] + O=[S](=O)c1cccc(O)c1 | 3.212
- methoxy: COCNS(=O)(=O)c1cccc(O)c1 | COC[NH] + O=[S](=O)c1cccc(O)c1 | 3.222
- carboxy: O=C(O)CNS(=O)(=O)c1cccc(O)c1 | [NH]CC(=O)O + O=[S](=O)c1cccc(O)c1 | 3.226
- H: CNS(=O)(=O)c1cccc(O)c1 | C[NH] + O=[S](=O)c1cccc(O)c1 | 3.227
- ethyl: CCCNS(=O)(=O)c1cccc(O)c1 | CCC[NH] + O=[S](=O)c1cccc(O)c1 | 3.229
- ethynyl: C#CCNS(=O)(=O)c1cccc(O)c1 | C#CC[NH] + O=[S](=O)c1cccc(O)c1 | 3.229
- methyl: CCNS(=O)(=O)c1cccc(O)c1 | CC[NH] + O=[S](=O)c1cccc(O)c1 | 3.230
- tert-butyl: CC(C)(C)CNS(=O)(=O)c1cccc(O)c1 | CC(C)(C)C[NH] + O=[S](=O)c1cccc(O)c1 | 3.230
- bromo: O=S(=O)(NCBr)c1cccc(O)c1 | O=[S](=O)c1cccc(O)c1 + [NH]CBr | 3.230
- vinyl: C=CCNS(=O)(=O)c1cccc(O)c1 | C=CC[NH] + O=[S](=O)c1cccc(O)c1 | 3.232
- isopropyl: CC(C)CNS(=O)(=O)c1cccc(O)c1 | CC(C)C[NH] + O=[S](=O)c1cccc(O)c1 | 3.232
- cyclopropyl: O=S(=O)(NCC1CC1)c1cccc(O)c1 | O=[S](=O)c1cccc(O)c1 + [NH]CC1CC1 | 3.238
- hydroxymethyl: O=S(=O)(NCCO)c1cccc(O)c1 | O=[S](=O)c1cccc(O)c1 + [NH]CCO | 3.242
- dimethylamino: CN(C)CNS(=O)(=O)c1cccc(O)c1 | CN(C)C[NH] + O=[S](=O)c1cccc(O)c1 | 3.242
- acetyl: CC(=O)CNS(=O)(=O)c1cccc(O)c1 | CC(=O)C[NH] + O=[S](=O)c1cccc(O)c1 | 3.251
- methoxycarbonyl: COC(=O)CNS(=O)(=O)c1cccc(O)c1 | COC(=O)C[NH] + O=[S](=O)c1cccc(O)c1 | 3.256
- hydroxy: O=S(=O)(NCO)c1cccc(O)c1 | O=[S](=O)c1cccc(O)c1 + [NH]CO | 3.286
- aminomethyl: NCCNS(=O)(=O)c1cccc(O)c1 | [NH]CCN + O=[S](=O)c1cccc(O)c1 | 3.286
- phenyl: O=S(=O)(NCc1ccccc1)c1cccc(O)c1 | O=[S](=O)c1cccc(O)c1 + [NH]Cc1ccccc1 | 3.314
- acetamido: CC(=O)NCNS(=O)(=O)c1cccc(O)c1 | CC(=O)NC[NH] + O=[S](=O)c1cccc(O)c1 | 3.356
- acetoxy: CC(=O)OCNS(=O)(=O)c1cccc(O)c1 | CC(=O)OC[NH] + O=[S](=O)c1cccc(O)c1 | 3.401

substituent: molecule | product | bond dissociation enthalpy (eV)
- amino: CC(=O)CN(C)C(=O)CN | CC(=O)CN(C)C(=O)[CH]N + [H] | 3.522
- vinyl: C=CCC(=O)N(C)CC(C)=O | C=C[CH]C(=O)N(C)CC(C)=O + [H] | 3.594
- mercapto: CC(=O)CN(C)C(=O)CS | CC(=O)CN(C)C(=O)[CH]S + [H] | 3.668
- dimethylamino: CC(=O)CN(C)C(=O)CN(C)C | CC(=O)CN(C)C(=O)[CH]N(C)C + [H] | 3.682
- acetamido: CC(=O)CN(C)C(=O)CNC(C)=O | CC(=O)CN(C)C(=O)[CH]NC(C)=O + [H] | 3.685
- hydroxy: CC(=O)CN(C)C(=O)CO | CC(=O)CN(C)C(=O)[CH]O + [H] | 3.695
- phenyl: CC(=O)CN(C)C(=O)Cc1ccccc1 | CC(=O)CN(C)C(=O)[CH]c1ccccc1 + [H] | 3.803
- methylthio: CSCC(=O)N(C)CC(C)=O | CS[CH]C(=O)N(C)CC(C)=O + [H] | 3.823
- ethynyl: C#CCC(=O)N(C)CC(C)=O | C#C[CH]C(=O)N(C)CC(C)=O + [H] | 3.828
- 4-pyridyl: CC(=O)CN(C)C(=O)Cc1ccncc1 | CC(=O)CN(C)C(=O)[CH]c1ccncc1 + [H] | 3.849
- methoxy: COCC(=O)N(C)CC(C)=O | CO[CH]C(=O)N(C)CC(C)=O + [H] | 3.950
- cyclopropyl: CC(=O)CN(C)C(=O)CC1CC1 | CC(=O)CN(C)C(=O)[CH]C1CC1 + [H] | 3.958
- formyl: CC(=O)CN(C)C(=O)CC=O | CC(=O)CN(C)C(=O)[CH]C=O + [H] | 3.971
- dimethylphosphino: CC(=O)CN(C)C(=O)CP(C)C | CC(=O)CN(C)C(=O)[CH]P(C)C + [H] | 3.993
- cyano: CC(=O)CN(C)C(=O)CC#N | CC(=O)CN(C)C(=O)[CH]C#N + [H] | 4.006
- carboxy: CC(=O)CN(C)C(=O)CC(=O)O | CC(=O)CN(C)C(=O)[CH]C(=O)O + [H] | 4.048
- acetoxy: CC(=O)CN(C)C(=O)COC(C)=O | CC(=O)CN(C)C(=O)[CH]OC(C)=O + [H] | 4.072
- carbamoyl: CC(=O)CN(C)C(=O)CC(N)=O | CC(=O)CN(C)C(=O)[CH]C(N)=O + [H] | 4.089
- methyl: CCC(=O)N(C)CC(C)=O | C[CH]C(=O)N(C)CC(C)=O + [H] | 4.092
- chloro: CC(=O)CN(C)C(=O)CCl | CC(=O)CN(C)C(=O)[CH]Cl + [H] | 4.106
- acetyl: CC(=O)CC(=O)N(C)CC(C)=O | CC(=O)[CH]C(=O)N(C)CC(C)=O + [H] | 4.109
- ethyl: CCCC(=O)N(C)CC(C)=O | CC[CH]C(=O)N(C)CC(C)=O + [H] | 4.112
- isopropyl: CC(=O)CN(C)C(=O)CC(C)C | CC(=O)CN(C)C(=O)[CH]C(C)C + [H] | 4.112
- benzyl: CC(=O)CN(C)C(=O)CCc1ccccc1 | CC(=O)CN(C)C(=O)[CH]Cc1ccccc1 + [H] | 4.115
- methoxycarbonyl: COC(=O)CC(=O)N(C)CC(C)=O | COC(=O)[CH]C(=O)N(C)CC(C)=O + [H] | 4.119
- fluoro: CC(=O)CN(C)C(=O)CF | CC(=O)CN(C)C(=O)[CH]F + [H] | 4.123
- tert-butyl: CC(=O)CN(C)C(=O)CC(C)(C)C | CC(=O)CN(C)C(=O)[CH]C(C)(C)C + [H] | 4.141
- aminomethyl: CC(=O)CN(C)C(=O)CCN | CC(=O)CN(C)C(=O)[CH]CN + [H] | 4.163
- bromo: CC(=O)CN(C)C(=O)CBr | CC(=O)CN(C)C(=O)[CH]Br + [H] | 4.175
- hydroxymethyl: CC(=O)CN(C)C(=O)CCO | CC(=O)CN(C)C(=O)[CH]CO + [H] | 4.197
- nitro: CC(=O)CN(C)C(=O)C[N+](=O)[O-] | CC(=O)CN(C)C(=O)[CH][N+](=O)[O-] + [H] | 4.208
- H: CC(=O)CN(C)C(C)=O | [CH2]C(=O)N(C)CC(C)=O + [H] | 4.298
- methylsulfonyl: CC(=O)CN(C)C(=O)CS(C)(=O)=O | CC(=O)CN(C)C(=O)[CH]S(C)(=O)=O + [H] | 4.359
- trifluoromethyl: CC(=O)CN(C)C(=O)CC(F)(F)F | CC(=O)CN(C)C(=O)[CH]C(F)(F)F + [H] | 4.360

Deprotonation enthalpy

substituent: molecule | product | deprotonation enthalpy (eV)
- methylsulfonyl: CS(=O)(=O)CC(O)CC=O | CS(=O)(=O)CC(O)[CH-]C=O | 14.813
- acetamido: CC(=O)NCC(O)CC=O | CC(=O)NCC(O)[CH-]C=O | 14.826
- fluoro: O=CCC(O)CF | O=C[CH-]C(O)CF | 15.179
- ethynyl: C#CCC(O)CC=O | C#CCC(O)[CH-]C=O | 15.241
- benzyl: O=CCC(O)CCc1ccccc1 | O=C[CH-]C(O)CCc1ccccc1 | 15.277
- dimethylamino: CN(C)CC(O)CC=O | CN(C)CC(O)[CH-]C=O | 15.394
- H: CC(O)CC=O | CC(O)[CH-]C=O | 15.404